## Calculated bonds broken and formed (isolated molecules, 298.15 K, bond dissociation enthalpies in kJ/mol, ±1.8 kJ/mol)

O=CC1CCN1 + hydrogen chloride (Cl) -> O=CC1(Cl)CCN1 + hydrogen ([H][H]): ΔH 45.5 kJ/mol
  broken: C-H in O=CC1CCN1 327.0, Cl-H in hydrogen chloride (Cl) 431.1
  formed: C-Cl in O=CC1(Cl)CCN1 277.2, H-H in hydrogen ([H][H]) 435.4